## Conformers, computed (isolated molecules, atoms numbered as in the SMILES, hydrogens last, ±0.004 eV)

### NNc1nccnc1S

conformer	shape	energy above the lowest (eV)
1	H10-N1-N2-C3 89°; N1-N2-C3-N4 -12°; N7-C8-S9-H15 11°	0.000
2	H10-N1-N2-C3 -90°; N1-N2-C3-N4 12°; N7-C8-S9-H15 147°	0.036
3	H10-N1-N2-C3 -27°; N1-N2-C3-N4 135°; N7-C8-S9-H15 6°	0.157
4	H10-N1-N2-C3 -81°; N1-N2-C3-N4 131°; N7-C8-S9-H15 -163°	0.189
5	H10-N1-N2-C3 -83°; N1-N2-C3-N4 -111°; N7-C8-S9-H15 -159°	0.212

### CSC=C=C[SiH3]

conformer	shape	energy above the lowest (eV)
1	C1-S2-C3-C4 4°	0.000
2	C1-S2-C3-C4 -4°	0.034

### CS(=O)(=O)c1cscc1Cl

conformer	shape	energy above the lowest (eV)
1	C1-S2-C5-C6 -115°	0.000
2	C1-S2-C5-C6 0°	0.191